Calculated reaction thermochemistry (gas phase, 298.15 K, ±0.6 kcal/mol)

reaction	type	reaction enthalpy (kcal/mol)	ΔG (kcal/mol)
C=CCNC=CC1CO1 + Br (hydrogen bromide) → C=CCNC(Br)CC1CO1	addition of hydrogen bromide to the C=C bond	-16.7	-6.2
C=CCNC=CC1CO1 + [H][H] (hydrogen) → CCCNC=CC1CO1	hydrogenation of the C=C bond	-30.5	-22.0
C=CCNC=CC=O + C#N (hydrogen cyanide) → C=CCNC=CC(O)C#N	addition of hydrogen cyanide to the carbonyl group	-1.7	8.8
C=CCNC=CC=O + [H][H] (hydrogen) → CCCNC=CC=O	hydrogenation of the C=C bond	-27.1	-19.2
C=CCNC=CCC#N + BrBr (bromine) → C=CCNC(Br)C(Br)CC#N	addition of bromine to the C=C bond	-29.1	-17.2
C=CCNC=CCC#N + C (methane) → C=CC (propene) + CNC=CCC#N	exchange of groups with methane	3.4	1.2